Conformers (computed, isolated molecules, atoms numbered as in the SMILES, hydrogens last, ±0.004 eV)

**CC[C@H]1CCC[C@@H](NC)CC1**

conformer: shape | ΔE (eV)
1: C1-C2-C3-C4 58°; C6-C7-N8-C9 -158° | 0.000
2: C1-C2-C3-C4 176°; C6-C7-N8-C9 -171° | 0.004
3: C1-C2-C3-C4 165°; C6-C7-N8-C9 -68° | 0.009
4: C1-C2-C3-C4 176°; C6-C7-N8-C9 -73° | 0.030
5: C1-C2-C3-C4 70°; C6-C7-N8-C9 -74° | 0.032

**NC(=O)[C@H]1CCC[C@@H]1C(N)=O**

1: H12-N1-C2-O3 176°; N1-C2-C4-C5 24°; C7-C8-C9-N10 171°; C8-C9-N10-H22 173°; hydrogen bond N10-H···O3 2.02 Å | 0.000
2: H12-N1-C2-O3 -8°; N1-C2-C4-C5 161°; C7-C8-C9-N10 52°; C8-C9-N10-H22 180°; hydrogen bond N1-H···O11 2.08 Å | 0.041
3: H12-N1-C2-O3 180°; N1-C2-C4-C5 -7°; C7-C8-C9-N10 177°; C8-C9-N10-H22 10°; hydrogen bond N10-H···O3 2.02 Å | 0.067

**NC(=O)[C@@H]1CCC[C@@H]1C(N)=O**

1: H12-N1-C2-O3 -176°; N1-C2-C4-C5 -19°; C7-C8-C9-N10 162°; C8-C9-N10-H22 171°; hydrogen bond N10-H···O3 2.10 Å | 0.000
2: H12-N1-C2-O3 0°; N1-C2-C4-C5 -106°; C7-C8-C9-N10 -45°; C8-C9-N10-H22 -172°; hydrogen bond N10-H···O3 2.08 Å | 0.071
3: H12-N1-C2-O3 161°; N1-C2-C4-C5 -160°; C7-C8-C9-N10 -34°; C8-C9-N10-H22 -16° | 0.103

**COC(=O)C[C@H](CO)OC(F)(F)F**

1: C1-O2-C3-O4 -1°; O2-C3-C5-C6 173°; C3-C5-C6-C7 -74°; C5-C6-C7-O8 178°; C6-C7-O8-H22 60° | 0.000
2: C1-O2-C3-O4 0°; O2-C3-C5-C6 -103°; C3-C5-C6-C7 -52°; C5-C6-C7-O8 -44°; C6-C7-O8-H22 79°; hydrogen bond O8-H···O4 2.08 Å | 0.012
3: C1-O2-C3-O4 0°; O2-C3-C5-C6 -153°; C3-C5-C6-C7 -172°; C5-C6-C7-O8 -58°; C6-C7-O8-H22 -69° | 0.024
4: C1-O2-C3-O4 2°; O2-C3-C5-C6 111°; C3-C5-C6-C7 68°; C5-C6-C7-O8 174°; C6-C7-O8-H22 67° | 0.038
5: C1-O2-C3-O4 0°; O2-C3-C5-C6 176°; C3-C5-C6-C7 -68°; C5-C6-C7-O8 -49°; C6-C7-O8-H22 -173° | 0.048

**OC/C=C\C1CC1**

1: H8-O1-C2-C3 41°; O1-C2-C3-C4 60°; C3-C4-C5-C6 -145° | 0.000
2: H8-O1-C2-C3 56°; O1-C2-C3-C4 -129°; C3-C4-C5-C6 138° | 0.050
3: H8-O1-C2-C3 56°; O1-C2-C3-C4 -123°; C3-C4-C5-C6 -146° | 0.066
4: H8-O1-C2-C3 -170°; O1-C2-C3-C4 -112°; C3-C4-C5-C6 48° | 0.074
5: H8-O1-C2-C3 -175°; O1-C2-C3-C4 -132°; C3-C4-C5-C6 -74° | 0.105

**CO[C@H](CP(C)C)c1c(C#N)cc(C)nc1/C(=N/O)C(F)(F)F**

1: C1-O2-C3-C4 -157°; O2-C3-C4-P5 175°; C3-C4-P5-C6 177°; O2-C3-C8-C9 -137°; N15-C16-C17-N18 -98° | 0.000
2: C1-O2-C3-C4 -153°; O2-C3-C4-P5 52°; C3-C4-P5-C6 -93°; O2-C3-C8-C9 -143°; N15-C16-C17-N18 -100° | 0.010
3: C1-O2-C3-C4 -165°; O2-C3-C4-P5 58°; C3-C4-P5-C6 169°; O2-C3-C8-C9 47°; N15-C16-C17-N18 122° | 0.027
4: C1-O2-C3-C4 -151°; O2-C3-C4-P5 72°; C3-C4-P5-C6 -177°; O2-C3-C8-C9 -144°; N15-C16-C17-N18 -100° | 0.070
5: C1-O2-C3-C4 -155°; O2-C3-C4-P5 73°; C3-C4-P5-C6 50°; O2-C3-C8-C9 -145°; N15-C16-C17-N18 -100° | 0.088